Geometry (computed, gas phase, Å, at the energy minimum):

**O=[N+]([O-])c1ccc([C@@H]2CC[C@@H](CCl)CC2)cc1, C13H16ClNO2**

Rotational constants (GHz): 1.670, 0.128, 0.126

33
O=[N+]([O-])c1ccc([C@@H]2CC[C@@H](CCl)CC2)cc1
Cl -2.560 -4.917 0.778
C 0.742 -2.542 0.237
H -1.126 -2.933 -0.738
H -0.594 -4.332 1.912
C 0.378 1.296 -0.034
H -1.176 -1.914 2.128
H 0.601 -1.112 -1.362
H 2.003 -0.881 -0.332
C 0.943 -1.138 -0.323
H 1.292 -3.266 -0.368
C -0.878 -4.313 0.862
H -0.477 0.911 -1.971
H -0.119 3.214 -2.811
O 1.515 6.038 -0.736
N 0.986 5.232 -1.487
H 0.543 -0.130 1.516
H 1.636 4.322 0.917
H -1.866 0.250 1.137
H -1.735 -0.423 -0.477
H -0.270 -5.029 0.315
C -0.013 1.647 -1.329
C -0.739 -2.918 0.287
C 0.181 2.932 -1.814
C 0.164 -0.100 0.489
H -2.579 -2.136 1.095
C -1.519 -1.882 1.088
H 1.157 -2.591 1.249
C -1.320 -0.476 0.533
C 0.775 3.870 -0.984
C 0.974 2.269 0.769
H 1.282 2.014 1.774
O 0.620 5.478 -2.627
C 1.179 3.562 0.304

**O=[N+]([O-])c1ccc([C@@H]2CC[C@@H](Cl)CC2)cc1, C12H14ClNO2**

Rotational constants (GHz): 2.040, 0.154, 0.152

30
O=[N+]([O-])c1ccc([C@@H]2CC[C@@H](Cl)CC2)cc1
C 0.082 -1.800 -0.255
O -3.967 3.808 1.784
H -0.964 -2.103 -0.307
C 2.559 -0.857 -1.523
H 0.332 0.167 1.981
N -3.104 3.178 2.379
Cl 3.376 -3.378 -2.110
C 0.227 -0.343 -0.705
H 1.809 1.101 -1.008
H 2.256 -0.785 -2.570
H -1.819 1.218 -1.569
H 0.384 -1.883 0.793
C 0.938 -2.730 -1.111
C 1.701 0.071 -0.666
C -2.471 2.172 0.229
O -2.901 3.241 3.582
C -1.250 1.571 2.236
C 2.391 -2.295 -1.071
C -1.658 1.317 -0.504
H 0.849 -3.760 -0.770
H -0.108 -0.282 -1.746
H -1.114 1.687 3.299
C -0.450 0.725 1.484
H 0.597 -2.700 -2.149
C -2.251 2.283 1.591
H 3.609 -0.571 -1.468
C -0.641 0.584 0.106
H 2.793 -2.421 -0.066
H -3.261 2.742 -0.234
H 2.054 0.044 0.369